# Computed molecules in contact (isolated molecules, best geometry found, against the relaxed molecules far apart, from a machine-learned potential, ±0.1 kcal/mol)

pair: energy gained on contact (kcal/mol), closest contact
butane (CCCC) with cyclopentane (C1CCCC1): 2.2, H···H 2.34 Å
C=C/C=N/Cl with ethylene (C=C): 2.4, H···H 2.94 Å
tetramethylammonium (C[N+](C)(C)C) with nitrogen (N#N): 2.4, H···N 2.79 Å
C/C=C/C1CC1 with bromomethane (CBr): 3.2, H···H 2.55 Å
CSC1CCC1 with chlorobenzene (Clc1ccccc1): 3.8, H···H 2.72 Å
CCCBr with dimethylamine (CNC): 4.6, H···H 2.49 Å
hydrogen cyanide (C#N) with acrolein (C=CC=O): 5.6, H···O 2.04 Å
Cl[C@@H]1CSCS1 with formamide (NC=O): 7.1, H···O 2.22 Å
C[C@@H]1CCC1=O with acetic acid (CC(=O)O): 10.1, O···H 1.77 Å
C[C@@H](Cl)CCO with acetic acid (CC(=O)O): 10.9, O···H 1.80 Å
fluoride ([F-]) with acetone (CC(C)=O): 22.7, F···H 1.89 Å
cyanide ([C-]#N) with uracil (O=c1cc[nH]c(=O)[nH]1): 30.6, N···H 1.73 Å

15
C=C/C=N/Cl and C=C, energy gained on contact 2.4 kcal/mol
C -1.937 -1.661 -0.435
C -0.925 -1.364 -1.256
C 0.404 -1.082 -0.742
N 1.330 -0.781 -1.577
Cl 2.845 -0.461 -0.806
H -1.792 -1.700 0.636
H -2.927 -1.868 -0.813
H -1.055 -1.317 -2.328
H 0.570 -1.125 0.331
C 0.275 2.099 0.611
C 0.884 1.685 1.720
H 0.709 1.928 -0.364
H -0.670 2.623 0.648
H 0.455 1.858 2.697
H 1.832 1.167 1.677

19
C[N+](C)(C)C and N#N, energy gained on contact 2.4 kcal/mol
C 1.073 -0.619 -0.658
N -0.272 -0.394 -0.052
C -0.118 -0.107 1.403
C -0.928 0.768 -0.719
C -1.111 -1.612 -0.236
H 0.947 -0.833 -1.715
H 1.542 -1.461 -0.158
H 1.667 0.279 -0.522
H 0.492 0.784 1.516
H 0.364 -0.958 1.876
H -1.102 0.052 1.833
H -1.029 0.549 -1.778
H -1.906 0.917 -0.272
H -0.307 1.646 -0.573
H -2.084 -1.435 0.211
H -1.215 -1.805 -1.299
H -0.621 -2.450 0.251
N 1.990 2.892 0.405
N 2.618 3.788 0.487